# Enthalpies of isomers of C13H18N6O4 (calculated, isolated molecules, 298.15 K, from a machine-learned potential, ±0.014 eV)

isomer: ΔH relative to the lowest isomer listed (eV)
O=C[C@@H]1CC[C@@]2(Nc3nccnn3)CC[C@H]([N+](=O)[O-])[C@@H]2[C@@H]1NO: 0.245
O=C[C@@H]1CC[C@@]2(Nc3nccnn3)CC[C@@H]([N+](=O)[O-])[C@@H]2[C@H]1NO: 0.000
O=C[C@@H]1CC[C@@]2(Nc3nccnn3)CC[C@H]([N+](=O)[O-])[C@H]2[C@@H]1NO: 0.111
O=C[C@@H]1CC[C@@]2(Nc3nccnn3)CC[C@H]([N+](=O)[O-])[C@@H]2[C@H]1NO: 0.058